Computed proton affinities (isolated molecules, 298.15 K, ±2 kJ/mol):

COC(=O)CNC(=O)C[N+](=O)[O-]:

ion formed: atom, proton affinity (kJ/mol)
- COC(=O)CNC(=[OH+])C[N+](=O)[O-]: O, 871

O=CCC(Br)C(F)F:

- [OH+]=CCC(Br)C(F)F: O, 780

OCc1ccc2cccc(Br)c2c1:

- [OH2+]Cc1ccc2cccc(Br)c2c1: O, 802

C=CCOCC(=O)O:

- C=CCOCC(O)=[OH+]: O, 832
- C=CC[OH+]CC(=O)O: O, 826
- C=CCOCC(=O)[OH2+]: O, 748

C#CC(O)C(=O)OCc1ccccc1:

- C#CC(O)C(=[OH+])OCc1ccccc1: O, 849
- C#CC(O)C(=O)[OH+]Cc1ccccc1: O, 780

CC(=O)c1c[nH]c(C2CC2)n1:

- CC(=O)c1c[nH]c(C2CC2)[nH+]1: N, 962
- CC(=[OH+])c1c[nH]c(C2CC2)n1: O, 921

C#CC1CC(C(=O)O)CCC1C(=O)O:

- C#CC1CC(C(=O)O)CCC1C(O)=[OH+]: O, 842

CC(=O)CCC(=O)Br:

- CC(=[OH+])CCC(=O)Br: O, 836

COC(=O)c1cc(S)ccc1Cc1ccccc1:

- COC(=[OH+])c1cc(S)ccc1Cc1ccccc1: O, 884
- C[OH+]C(=O)c1cc(S)ccc1Cc1ccccc1: O, 802
- COC(=O)c1cc([SH2+])ccc1Cc1ccccc1: S, 796

COS(=O)(=O)O:

- COS(=O)(O)=[OH+]: O, 745
- C[OH+]S(=O)(=O)O: O, 685
- COS(=O)(=O)[OH2+]: O, 680

Clc1ccc(-c2ccccc2)nc1:

- Clc1ccc(-c2ccccc2)[nH+]c1: N, 934